Geometry (computed, gas phase, Å, at the energy minimum)

Cc1ccc(OC[C@]2(C)CC[C@](OC(F)(F)F)([N+](=O)[O-])CC2)nn1, C14H18F3N3O4:

Rotational constants (GHz): 0.519, 0.106, 0.099

42
Cc1ccc(OC[C@]2(C)CC[C@](OC(F)(F)F)([N+](=O)[O-])CC2)nn1 C14H18F3N3O4
C 0.96 -0.19 1.25
H 2.57 0.96 2.08
H 1.27 -1.64 -0.31
C 1.82 0.27 -1.11
H -4.71 -3.26 -1.08
N -3.05 -0.09 0.25
H 0.63 -2.14 2.13
O -1.05 -1.20 0.45
C -6.38 -1.07 -0.90
F 5.88 1.42 -0.71
F 4.74 -0.39 -0.89
C 2.43 1.59 -0.64
H 0.99 1.59 2.50
C -4.22 -2.38 -0.70
H -2.27 -3.28 -0.45
H -6.53 -1.27 -1.96
C 4.70 0.94 -1.04
H -6.74 -0.08 -0.66
O 3.78 1.51 -0.24
C -2.89 -2.40 -0.37
H -6.96 -1.81 -0.34
H 2.74 -0.98 0.38
F 4.48 1.17 -2.34
H 2.11 -1.34 2.68
O 1.42 2.54 -2.55
C -2.36 -1.19 0.12
H -1.06 0.36 1.81
N 2.33 2.66 -1.74
H -0.66 0.79 0.15
C 1.68 2.17 0.55
C -0.51 0.04 0.92
C 1.74 -0.72 0.05
H 2.40 -0.14 -1.94
C 1.06 -1.18 2.41
C 1.57 1.15 1.68
H 0.54 -0.80 3.29
O 3.11 3.59 -1.68
H 0.83 0.50 -1.50
N -4.35 -0.07 -0.08
C -4.93 -1.17 -0.54
H 0.69 2.48 0.20
H 2.21 3.06 0.88

Cc1ccc(OC[C@@H]2CCNC2)nc1, C11H16N2O:

Rotational constants (GHz): 2.159, 0.301, 0.284

30
Cc1ccc(OC[C@@H]2CCNC2)nc1 C11H16N2O
H -0.29 -3.65 -2.34
O -0.05 -0.37 0.00
N 0.68 1.62 0.91
C 0.78 -2.51 0.64
H -1.48 -2.33 -0.86
C -0.09 -3.73 -1.27
H 1.46 -2.98 1.35
C 0.60 2.96 0.93
N -1.23 -3.25 -0.50
C 0.89 -1.02 0.87
C -0.09 0.98 0.06
C -1.06 2.99 -0.76
H 0.66 -0.76 1.91
C -0.25 3.70 0.13
H 1.90 -0.65 0.65
C -0.99 1.61 -0.80
H 1.25 3.46 1.64
H -0.64 -3.99 1.35
C 1.13 -2.91 -0.81
H 2.06 -3.47 -0.88
H 0.05 -4.79 -1.04
H -1.74 3.51 -1.41
H -1.60 1.02 -1.47
H 1.23 -2.02 -1.43
C -0.30 5.20 0.21
C -0.66 -3.03 0.83
H -0.00 5.66 -0.74
H -1.28 -2.35 1.41
H 0.38 5.57 0.98
H -1.30 5.55 0.45

Cc1ccc(OCc2ccccc2S(C)(=O)=O)c(N)c1CCO, C17H21NO4S:

Rotational constants (GHz): 0.492, 0.111, 0.094

44
Cc1ccc(OCc2ccccc2S(C)(=O)=O)c(N)c1CCO C17H21NO4S
H -3.00 0.72 -4.30
C -1.81 1.05 -2.55
H 2.47 -3.31 -0.99
H 3.59 -1.78 3.82
H -0.69 -1.96 -1.17
C 0.51 -0.46 0.41
H 0.57 1.95 -0.71
C 1.35 -2.54 1.33
C -2.69 1.44 -3.56
C -3.15 2.75 -3.61
C 0.54 -1.87 0.41
S -1.43 4.49 -0.45
H -3.83 3.06 -4.40
C 1.29 0.26 1.30
C 2.11 -0.42 2.20
H -2.25 4.90 1.67
H 2.41 -3.08 3.96
H 3.39 -4.40 0.75
N -0.30 -2.56 -0.47
O -0.08 4.26 -0.02
H 1.28 1.34 1.29
H -1.45 0.03 -2.52
C -2.50 4.16 0.91
C -1.38 1.94 -1.57
H 2.29 -5.74 0.40
H 1.54 -4.41 2.36
C 1.34 -4.05 1.35
O -0.32 0.09 -0.53
C -2.75 3.66 -2.65
C -1.87 3.26 -1.64
C 3.01 -2.51 3.25
H -2.32 3.16 1.29
H 2.72 0.15 2.89
H 0.36 -4.41 1.06
H -3.53 4.29 0.58
H -3.08 4.69 -2.67
C 2.15 -1.81 2.23
H 3.71 -3.20 2.78
C 2.38 -4.65 0.41
O -1.80 5.77 -0.99
H 0.14 -3.37 -0.88
H -0.72 1.84 0.48
O 2.21 -4.23 -0.94
C -0.41 1.50 -0.51

Cc1ccc(OCc2cnnnc2NN)cc1, C11H13N5O:

Rotational constants (GHz): 0.776, 0.293, 0.269

30
Cc1ccc(OCc2cnnnc2NN)cc1 C11H13N5O
C -0.26 -2.00 -1.28
H -0.23 0.28 -2.53
O -1.19 -0.94 -1.11
H -1.35 1.33 4.63
C 2.16 -2.18 -0.61
N 1.15 1.51 -3.41
N 0.75 0.31 -2.79
N 3.46 -1.81 -0.65
H -0.88 2.79 3.76
C -2.00 0.86 0.15
C 1.16 -1.53 -1.29
H -0.18 -0.35 3.31
C -1.22 -0.29 0.10
C 1.61 -0.43 -2.04
C -2.12 1.57 1.33
H -0.52 -2.42 -2.25
N 2.90 -0.08 -2.07
H 1.69 1.26 -4.23
H -2.73 2.46 1.35
H 1.80 1.97 -2.79
C -1.46 1.15 2.49
H 0.05 -1.62 1.24
C -0.69 0.00 2.43
H -2.51 1.18 -0.75
H -0.40 -2.77 -0.52
C -0.56 -0.73 1.25
N 3.79 -0.78 -1.38
C -1.58 1.95 3.76
H -2.58 2.35 3.89
H 1.95 -3.04 0.01

Cc1ccc(Oc2[nH]cnc2Br)nn1, C8H7BrN4O:

Rotational constants (GHz): 1.332, 0.238, 0.202

21
Cc1ccc(Oc2[nH]cnc2Br)nn1 C8H7BrN4O
C 1.50 1.37 1.47
O -0.16 -1.47 -0.82
C -3.35 -0.68 -2.04
N -3.19 -1.85 -2.63
C 2.06 2.47 2.31
N -0.26 0.62 0.18
C 2.22 0.18 1.24
H -4.21 -0.05 -2.13
N -2.27 -0.34 -1.28
C -1.96 -2.28 -2.24
N 0.30 1.57 0.95
H 1.36 3.29 2.35
H 2.25 2.12 3.33
C 1.66 -0.79 0.46
H -2.08 0.49 -0.74
H 3.01 2.82 1.90
C -1.38 -1.36 -1.41
H 3.20 0.04 1.69
H 2.13 -1.73 0.24
Br -1.22 -3.90 -2.79
C 0.38 -0.50 -0.05

Cc1ccc(Oc2c(F)cccc2CO)nn1, C12H11FN2O2:

Rotational constants (GHz): 0.851, 0.325, 0.271

28
Cc1ccc(Oc2c(F)cccc2CO)nn1 C12H11FN2O2
C 0.12 0.81 1.53
H 0.68 -4.02 -3.21
C 1.06 -0.46 -0.22
H -1.40 0.04 4.45
N -0.29 -1.38 -1.84
H -2.29 3.15 1.62
C 2.20 -1.17 -0.64
C 2.01 -2.01 -1.71
F 0.57 -0.90 3.07
C -1.69 2.31 1.94
O 1.24 0.38 0.83
C -1.21 0.57 3.53
C -1.97 1.66 3.13
H 1.08 -2.71 -4.31
O -1.34 2.10 -1.18
H -0.58 -2.90 -3.75
C 0.73 -2.09 -2.29
H 0.62 2.40 -0.54
C -0.18 0.16 2.72
H -2.79 2.00 3.76
C -0.64 1.90 1.12
C 0.46 -2.98 -3.46
H -0.57 3.63 -0.12
H -1.26 1.14 -1.20
C -0.41 2.56 -0.21
H 3.14 -1.05 -0.13
H 2.83 -2.60 -2.11
N -0.11 -0.55 -0.79